Calculated positions (Å), relaxed molecules. Atoms in the order of the SMILES, hydrogens last

COC(=O)[C@H]1C(=O)N[C@H]1C(F)F

Positions:
C1 2.053 2.345 -0.969
O2 1.684 0.958 -0.962
C3 0.636 0.670 -0.189
O4 0.012 1.489 0.438
C5 0.376 -0.809 -0.164
C6 0.618 -1.454 1.232
O7 1.566 -1.595 1.946
N8 -0.696 -1.822 1.318
C9 -1.080 -1.316 0.006
C10 -2.213 -0.323 0.047
F11 -2.407 0.165 -1.203
F12 -3.343 -0.999 0.399
H13 2.327 2.661 0.033
H14 2.900 2.414 -1.640
H15 1.224 2.949 -1.326
H16 0.928 -1.314 -0.950
H17 -1.173 -2.428 1.965
H18 -1.343 -2.092 -0.715
H19 -2.068 0.502 0.736

CC[C@H]1C[C@H]1C(=O)OC

Positions:
C1 -0.810 -1.674 -1.393
C2 -1.007 -1.596 0.116
C3 -1.533 -0.251 0.544
C4 -1.203 0.334 1.873
C5 -0.624 0.970 0.633
C6 0.821 0.806 0.379
O7 1.541 -0.028 0.875
O8 1.259 1.715 -0.512
C9 2.650 1.607 -0.828
H10 -0.064 -0.950 -1.722
H11 -0.474 -2.664 -1.698
H12 -1.738 -1.456 -1.921
H13 -0.067 -1.797 0.625
H14 -1.719 -2.358 0.438
H15 -2.512 -0.006 0.152
H16 -0.493 -0.211 2.479
H17 -1.955 0.891 2.408
H18 -1.038 1.904 0.290
H19 2.862 0.635 -1.268
H20 3.254 1.728 0.066
H21 2.849 2.401 -1.538